# Bond dissociation enthalpies of NC(=O)C1C=CNC=C1 (computed, gas phase, 298.15 K, machine-learned potential, ±2 kJ/mol)

bond  radicals formed            bond dissociation enthalpy (kJ/mol)
C-N   [NH2] + O=[C]C1C=CNC=C1    413
C-C   N[C]=O + [CH]1C=CNC=C1     250
N-H   [NH]C(=O)C1C=CNC=C1 + [H]  473
C-H   NC(=O)[C]1C=CNC=C1 + [H]   276
C-H   NC(=O)C1[C]=CNC=C1 + [H]   474
C-H   NC(=O)C1C=[C]NC=C1 + [H]   473
N-H   NC(=O)C1C=C[N]C=C1 + [H]   345